**Calculated isomers of C14H19NO (gas phase, 298.15 K, machine-learned potential, ±0.3 kcal/mol)**

| isomer | enthalpy above the lowest of these (kcal/mol) |
| --- | --- |
| C=C(CO/C=C\N(C)C)Cc1ccccc1 | 0.2 |
| C=C(CO/C=C/N(C)C)Cc1ccccc1 | 0.0 |